Distorted molecules: computed positions (bohr), displacements from the relaxed shape (bohr), forces (hartree/bohr, ±0.00018) and work on the way back, half of force times distance (hartree); atoms in the order of the SMILES, hydrogens last

# COC[C@@H]1CC[C@@H](CC(=O)O)C1=O

atom x y z dx dy dz Fx Fy Fz work
C1 -4.939 2.126 5.132 0.000 0.000 0.000 -0.0013 0.0016 0.0010 0.0000
O2 -2.859 1.563 3.570 0.000 0.000 0.000 0.0024 -0.0122 0.0038 0.0000
C3 -1.493 -0.541 4.475 0.000 0.000 0.000 -0.0417 -0.0445 0.0011 0.0000
C4 0.564 -1.131 2.582 0.000 0.000 0.000 -0.0050 -0.0051 0.0013 0.0000
C5 2.407 1.016 1.978 0.000 0.000 0.000 -0.0003 0.0018 0.0006 0.0000
C6 3.164 0.553 -0.782 0.000 0.000 0.000 -0.0001 0.0002 -0.0001 0.0000
C7 0.696 -0.278 -2.025 0.000 0.000 0.000 -0.0008 0.0002 0.0002 0.0000
C8 0.872 -1.659 -4.517 0.000 0.000 0.000 0.0004 0.0001 -0.0004 0.0000
C9 1.597 0.054 -6.662 0.000 0.000 0.000 -0.0001 -0.0004 0.0002 0.0000
O10 1.733 2.322 -6.573 0.000 0.000 0.000 0.0001 0.0002 0.0000 0.0000
O11 2.077 -1.264 -8.790 0.000 0.000 0.000 0.0000 -0.0003 0.0004 0.0000
C12 -0.569 -1.841 0.023 0.000 0.000 0.000 -0.0017 -0.0019 -0.0008 0.0000
O13 -2.177 -3.427 -0.305 0.000 0.000 0.000 0.0016 0.0012 -0.0006 0.0000
H14 -5.887 3.757 4.327 0.000 0.000 0.000 0.0002 0.0005 -0.0002 0.0000
H15 -6.261 0.538 5.209 0.000 0.000 0.000 0.0010 -0.0005 -0.0004 0.0000
H16 -4.324 2.575 7.054 0.000 0.000 0.000 -0.0001 -0.0002 0.0001 0.0000
H17 -0.683 -0.121 6.335 0.000 0.000 0.000 -0.0049 -0.0047 0.0008 0.0000
H18 -3.124 -2.668 4.714 -0.376 -0.490 0.056 0.0500 0.0642 -0.0068 0.0253
H19 1.592 -2.800 3.242 0.000 0.000 0.000 -0.0002 0.0003 0.0001 0.0000
H20 1.420 2.818 2.131 0.000 0.000 0.000 0.0003 -0.0002 -0.0002 0.0000
H21 4.019 1.056 3.253 0.000 0.000 0.000 0.0000 -0.0001 0.0000 0.0000
H22 4.542 -0.983 -0.893 0.000 0.000 0.000 0.0002 -0.0003 0.0000 0.0000
H23 3.979 2.208 -1.687 0.000 0.000 0.000 -0.0001 0.0000 0.0003 0.0000
H24 -0.501 1.398 -2.254 0.000 0.000 0.000 0.0002 -0.0002 -0.0001 0.0000
H25 -0.943 -2.524 -4.982 0.000 0.000 0.000 0.0000 0.0000 0.0001 0.0000
H26 2.236 -3.204 -4.429 0.000 0.000 0.000 -0.0001 0.0001 0.0000 0.0000
H27 2.486 -0.034 -10.072 0.000 0.000 0.000 0.0001 0.0003 -0.0003 0.0000

Sum of the work: 0.0253 hartree. Energy above the relaxed shape: 0.0346 hartree

# OCC/N=C\C1CCC1

atom x y z dx dy dz Fx Fy Fz work
O1 5.699 -2.333 -4.392 -0.038 -0.010 -0.008 0.0136 -0.0030 0.0183 0.0003
C2 3.566 -0.866 -4.882 -0.033 -0.027 0.091 0.0032 0.0060 -0.0436 0.0021
C3 1.733 -0.859 -2.754 0.018 0.010 0.060 -0.0094 0.0060 -0.0040 0.0002
N4 3.018 0.031 -0.462 0.001 0.037 0.083 0.0592 -0.0547 -0.1069 0.0054
C5 1.772 0.866 1.203 0.050 -0.067 -0.043 -0.0783 0.0736 0.1296 0.0072
C6 -1.110 1.293 1.393 -0.020 0.065 0.040 0.0093 -0.0062 -0.0210 0.0007
C7 -2.368 2.211 3.884 -0.076 0.064 0.039 0.0409 -0.0450 0.0146 0.0027
C8 -4.464 0.252 3.425 0.027 -0.037 0.050 -0.0157 0.0247 -0.0241 0.0013
C9 -2.755 -1.114 1.546 -0.003 0.073 -0.012 0.0141 -0.0321 0.0141 0.0013
H10 6.302 -1.795 -2.734 0.078 0.024 -0.029 -0.0036 -0.0044 -0.0109 0.0000
H11 4.144 1.091 -5.386 -0.007 -0.025 -0.016 -0.0044 -0.0068 0.0048 -0.0001
H12 2.721 -1.695 -6.666 -0.038 -0.065 0.009 0.0043 0.0097 0.0217 0.0003
H13 0.074 0.276 -3.367 0.009 -0.009 -0.085 0.0069 -0.0029 0.0101 0.0004
H14 1.104 -2.787 -2.485 0.024 0.022 0.016 -0.0026 -0.0050 0.0057 0.0000
H15 2.746 1.564 2.963 -0.025 0.020 0.054 -0.0042 -0.0079 -0.0137 0.0004
H16 -1.721 2.445 -0.256 0.029 0.064 -0.029 0.0022 -0.0044 0.0110 0.0003
H17 -2.718 4.158 3.995 0.008 0.012 -0.034 -0.0102 0.0248 0.0063 0.0000
H18 -1.154 1.536 5.550 -0.003 -0.015 0.095 -0.0152 0.0140 -0.0217 0.0011
H19 -5.260 -0.711 5.007 0.002 0.004 0.014 -0.0037 -0.0078 0.0093 0.0000
H20 -5.977 1.173 2.322 0.052 -0.025 -0.032 0.0011 -0.0044 0.0081 0.0000
H21 -1.741 -2.724 2.502 -0.006 -0.038 -0.034 -0.0038 0.0178 -0.0063 0.0002
H22 -3.528 -1.978 -0.155 0.031 -0.041 0.021 -0.0034 0.0079 -0.0015 0.0002

Sum of the work: 0.0241 hartree. Energy above the relaxed shape: 0.0234 hartree